Bond strengths, computed (isolated molecules, 298.15 K, some bonds left out, machine-learned potential, ±2 kJ/mol)

**CP(C)c1cccnn1**

bond: radicals formed; bond dissociation enthalpy (kJ/mol)
- C-P: [CH3] (methyl radical) + C[P]c1cccnn1; 297
- C-P: C[P]C + [c]1cccnn1; 344
- C-H: [CH2]P(C)c1cccnn1 + [H] (hydrogen atom); 410
- C-H: CP(C)c1[c]ccnn1 + [H] (hydrogen atom); 462
- C-H: CP(C)c1c[c]cnn1 + [H] (hydrogen atom); 464
- C-H: CP(C)c1cc[c]nn1 + [H] (hydrogen atom); 455

**CP(C)c1ccsc1**

- C-P: [CH3] (methyl radical) + C[P]c1ccsc1; 293
- C-P: C[P]C + [c]1ccsc1; 374
- C-H: [CH2]P(C)c1ccsc1 + [H] (hydrogen atom); 407
- C-H: CP(C)c1[c]csc1 + [H] (hydrogen atom); 480
- C-H: CP(C)c1c[c]sc1 + [H] (hydrogen atom); 489
- C-H: CP(C)c1[c]scc1 + [H] (hydrogen atom); 491

**CP(C)c1cn[nH]c1**

- C-P: [CH3] (methyl radical) + C[P]c1cn[nH]c1; 296
- C-P: C[P]C + [c]1cn[nH]c1; 396
- C-H: [CH2]P(C)c1cn[nH]c1 + [H] (hydrogen atom); 407
- C-H: CP(C)c1[c]n[nH]c1 + [H] (hydrogen atom); 488
- N-H: CP(C)C1=C[N]N=C1 + [H] (hydrogen atom); 432
- C-H: CP(C)c1[c][nH]nc1 + [H] (hydrogen atom); 501

**CP(C)c1cn[nH]c1S**

- C-P: C[P]C + Sc1[c]cn[nH]1; 400
- C-S: CP(C)c1[c][nH]nc1 + [SH] (sulfanyl radical); 397
- C-H: [CH2]P(C)c1cn[nH]c1S + [H] (hydrogen atom); 404
- C-H: CP(C)c1[c]n[nH]c1S + [H] (hydrogen atom); 487
- N-H: CP(C)C1=C(S)[N]N=C1 + [H] (hydrogen atom); 412
- S-H: CP(C)c1cn[nH]c1[S] + [H] (hydrogen atom); 314

**CP(C)c1cn[nH]n1**

- C-P: [CH3] (methyl radical) + C[P]c1cn[nH]n1; 297
- C-P: C[P]C + [c]1cn[nH]n1; 391
- C-H: [CH2]P(C)c1cn[nH]n1 + [H] (hydrogen atom); 414
- C-H: CP(C)c1[c]n[nH]n1 + [H] (hydrogen atom); 503
- N-H: CP(C)C1=N[N]N=C1 + [H] (hydrogen atom); 432

**CP(C)c1cnc2c(c1)CCCCN2**

- C-P: [CH3] (methyl radical) + C[P]c1cnc2c(c1)CCCCN2; 293
- C-P: C[P]C + [c]1cnc2c(c1)CCCCN2; 365
- C-H: [CH2]P(C)c1cnc2c(c1)CCCCN2 + [H] (hydrogen atom); 407
- C-H: CP(C)c1[c]nc2c(c1)CCCCN2 + [H] (hydrogen atom); 446
- C-H: CP(C)c1[c]c2c(nc1)NCCCC2 + [H] (hydrogen atom); 463
- C-H: CP(C)c1cnc2c(c1)[CH]CCCN2 + [H] (hydrogen atom); 370
- C-H: CP(C)c1cnc2c(c1)C[CH]CCN2 + [H] (hydrogen atom); 415
- C-H: CP(C)c1cnc2c(c1)CC[CH]CN2 + [H] (hydrogen atom); 420
- C-H: CP(C)c1cnc2c(c1)CCC[CH]N2 + [H] (hydrogen atom); 386
- N-H: CP(C)c1cnc2c(c1)CCCC[N]2 + [H] (hydrogen atom); 414